## Calculated conformers (gas phase, atoms numbered as in the SMILES, hydrogens last, ±0.1 kcal/mol)

### N[C@@H](/C=N/O)c1ccc(NC(=O)c2nccnn2)cc1

conformer: shape, energy above the lowest (kcal/mol)
- 1: H21-N1-C2-C3 -177°; N1-C2-C3-N4 -121°; C3-N4-O5-H25 179°; N1-C2-C6-C7 143°; C8-C9-N10-C11 -2°; hydrogen bond N10-H···N18 2.10 Å, 0.00
- 2: H21-N1-C2-C3 -60°; N1-C2-C3-N4 -115°; C3-N4-O5-H25 -180°; N1-C2-C6-C7 15°; C8-C9-N10-C11 -3°; hydrogen bond N10-H···N18 2.10 Å, 0.56
- 3: H21-N1-C2-C3 -72°; N1-C2-C3-N4 3°; C3-N4-O5-H25 180°; N1-C2-C6-C7 -85°; C8-C9-N10-C11 1°; hydrogen bond N10-H···N18 2.10 Å, 1.14
- 4: H21-N1-C2-C3 -177°; N1-C2-C3-N4 -120°; C3-N4-O5-H25 179°; N1-C2-C6-C7 -37°; C8-C9-N10-C11 179°; hydrogen bond N10-H···N14 2.11 Å, 1.68

### N[C@@H](/C=N\O)c1ccc(NC(=O)c2nccnn2)cc1

- 1: H21-N1-C2-C3 65°; N1-C2-C3-N4 -147°; C3-N4-O5-H25 179°; N1-C2-C6-C7 149°; C8-C9-N10-C11 1°; hydrogen bond N10-H···N18 2.10 Å, 0.00
- 2: H21-N1-C2-C3 -177°; N1-C2-C3-N4 -146°; C3-N4-O5-H25 178°; N1-C2-C6-C7 -31°; C8-C9-N10-C11 0°; hydrogen bond N10-H···N18 2.10 Å, 0.05
- 3: H21-N1-C2-C3 -56°; N1-C2-C3-N4 -73°; C3-N4-O5-H25 -178°; N1-C2-C6-C7 13°; C8-C9-N10-C11 2°; hydrogen bond N10-H···N18 2.10 Å, 0.70
- 4: H21-N1-C2-C3 -71°; N1-C2-C3-N4 -160°; C3-N4-O5-H25 180°; N1-C2-C6-C7 -65°; C8-C9-N10-C11 178°; hydrogen bond N10-H···N18 2.10 Å, 1.53
- 5: H21-N1-C2-C3 61°; N1-C2-C3-N4 -74°; C3-N4-O5-H25 -178°; N1-C2-C6-C7 140°; C8-C9-N10-C11 -1°; hydrogen bond N10-H···N14 2.11 Å, 1.96